**Conformers (calculated, gas phase, atoms numbered as in the SMILES, hydrogens last, ±0.4 kJ/mol)**

F/C=C/CCF

conformer: shape, ΔE (kJ/mol)
- 1: C2-C3-C4-C5 121°; C3-C4-C5-F6 63°, 0.00
- 2: C2-C3-C4-C5 9°; C3-C4-C5-F6 -65°, 3.57

F/C=C\CCc1ccccc1

- 1: C2-C3-C4-C5 117°; C3-C4-C5-C6 61°; C4-C5-C6-C7 -102°, 0.00
- 2: C2-C3-C4-C5 -114°; C3-C4-C5-C6 -179°; C4-C5-C6-C7 92°, 0.93
- 3: C2-C3-C4-C5 118°; C3-C4-C5-C6 -62°; C4-C5-C6-C7 107°, 1.76

F/C=C/Cc1ccccc1

- 1: C2-C3-C4-C5 0°; C3-C4-C5-C6 89°, 0.00
- 2: C2-C3-C4-C5 119°; C3-C4-C5-C6 127°, 0.05

FC/C=C\CBr

- 1: F1-C2-C3-C4 122°; C3-C4-C5-Br6 102°, 0.00
- 2: F1-C2-C3-C4 134°; C3-C4-C5-Br6 -114°, 1.54
- 3: F1-C2-C3-C4 11°; C3-C4-C5-Br6 113°, 2.98

FC/C=C/Cc1ccc(Cl)cc1

- 1: F1-C2-C3-C4 0°; C3-C4-C5-C6 0°; C4-C5-C6-C7 89°, 0.00
- 2: F1-C2-C3-C4 118°; C3-C4-C5-C6 118°; C4-C5-C6-C7 124°, 0.26
- 3: F1-C2-C3-C4 -1°; C3-C4-C5-C6 119°; C4-C5-C6-C7 94°, 2.87

FC/C=C/Cc1ccc(F)cc1

- 1: F1-C2-C3-C4 0°; C3-C4-C5-C6 0°; C4-C5-C6-C7 89°, 0.00
- 2: F1-C2-C3-C4 118°; C3-C4-C5-C6 119°; C4-C5-C6-C7 127°, 0.03